Geometry, calculated (gas phase, Å, at the energy minimum):

26
C11H11NO3
C -3.8034 0.6983 1.3604
N -5.2745 -0.8967 2.8246
H -2.0442 0.5120 2.6198
C 2.7835 -1.4966 -2.6408
C 1.6710 0.0404 -1.1675
H -2.0912 -0.6345 1.3039
H 3.7823 -3.1491 -1.6930
C -1.4638 1.3048 0.7413
H -4.0220 1.7315 1.6230
O -1.8695 2.1419 -0.0170
C 3.1906 -2.2575 -1.5472
C 2.8253 -1.8614 -0.2691
C 2.0267 -0.3502 -2.4556
O -0.1555 1.0518 0.9712
H 1.6972 1.7784 0.7188
H -4.0694 0.5749 0.3125
C 2.0586 -0.7147 -0.0663
H 3.1257 -2.4486 0.5869
H 3.0605 -1.7942 -3.6420
O 0.9205 1.1907 -1.0901
H 0.3870 2.7772 -0.0187
C -4.6390 -0.1854 2.1719
H 1.7555 -0.4422 0.9326
H 1.7067 0.2571 -3.2896
C -2.3250 0.3954 1.5736
C 0.7663 1.7770 0.1563

Structure: N#CCCC(=O)OCOc1ccccc1

52
C16H29BrN6
C -0.1616 2.8630 2.0076
H -1.9848 -0.1203 -3.2988
H -0.3548 3.1192 -2.2600
N -0.3656 1.4354 1.7999
C -0.1931 1.0039 -2.7387
C -0.1898 -2.4633 2.9689
C -1.6011 0.8987 -3.3337
H 0.4708 -3.1686 2.4693
H 2.2267 2.0472 1.8205
H -0.1164 -2.5980 4.0453
C -2.0096 -3.7735 1.7195
H 0.7223 0.4422 -4.6055
N -3.6929 -2.6263 2.5642
Br -0.9040 -4.9082 0.7603
H -1.1289 1.1472 -0.8496
C 0.7398 0.1152 -3.5645
N -2.5941 -2.1652 3.1034
H -1.2226 1.3081 1.2778
H 1.2098 -1.3849 0.8794
H -1.6262 -0.7669 0.7404
C 0.9238 1.0462 -0.3646
C 3.0687 0.4215 0.6801
C 0.2605 2.4578 -2.8736
N -0.7714 -1.2017 0.4068
H -1.1100 3.3006 2.3122
H 2.2507 -0.5231 -1.1087
H -1.4143 -1.2091 -1.5646
C 2.0876 0.9701 1.7244
H -1.5907 1.2096 -4.3792
H 0.2979 -1.4918 -1.3345
H 3.9891 1.0016 0.6567
H 2.2061 0.5225 2.7089
H 2.8451 1.0927 -1.4016
C 0.7066 0.6968 1.1308
C -0.5434 -0.8808 -0.9987
C 0.3579 -0.8037 1.2486
N 0.1664 -1.1274 2.6393
H -0.4249 -0.4360 3.0836
H 3.3508 -0.6030 0.9203
C 2.3194 0.4739 -0.6753
N -1.5625 -2.8581 2.5999
C -0.2557 0.6039 -1.2408
H 0.1925 3.4046 1.1226
H 0.9969 2.1359 -0.4088
H -2.2995 1.5439 -2.7981
H 1.7700 0.1691 -3.2186
H 1.3013 2.5876 -2.5769
C -3.3731 -3.6253 1.7043
H 0.5491 3.0278 2.8143
H -4.1116 -4.1644 1.1411
H 0.1680 2.7816 -3.9112
H 0.4248 -0.9282 -3.5445

Structure: CN[C@]12CCC[C@H]1[C@@H](C(C)(C)C)CN[C@@H]2NCn1nncc1Br

22
C10H9ClO2
C 1.5964 -2.4240 -0.5079
C -0.0300 1.9261 -0.4714
C -0.7155 0.5707 -0.5913
H -1.0274 3.8212 0.0092
C 0.8062 -1.3778 -0.9716
H 0.5049 1.9946 0.4734
C -1.2083 2.8846 -0.5083
H -1.5166 3.0799 -1.5353
H 0.9604 -2.1403 2.8057
C 0.9253 -1.9250 1.7473
H -0.9783 0.4146 -1.6420
C 0.1378 -0.8789 1.2836
Cl 1.1446 2.2621 -1.7538
C 1.6569 -2.6993 0.8528
H 2.1613 -3.0220 -1.2085
O -2.2531 2.1848 0.1809
C -2.0307 0.8429 0.1378
H 0.7617 -1.1624 -2.0312
H 2.2660 -3.5150 1.2147
C 0.0734 -0.5973 -0.0807
H -0.4450 -0.2961 1.9844
O -2.7900 0.0562 0.6121

Structure: O=C1OC[C@H](Cl)[C@H]1c1ccccc1

22
C10H9ClO2
C -2.5721 0.9677 1.0265
C -0.7070 0.9152 2.5435
C 1.4402 -1.6513 -0.2808
H -2.6088 1.7983 3.0057
H 1.6226 -1.3740 -3.1177
H -3.5934 1.2411 0.8023
H 1.0713 -0.0397 1.8227
C 1.0270 0.1753 -1.7382
H 0.3666 0.5937 -2.4902
H 2.9606 -0.2892 -2.6543
O 2.4102 -1.6566 -1.2319
C -0.4909 -0.0629 0.3496
O 1.5095 -2.3151 0.7075
Cl 1.8371 1.5492 -0.9407
C -2.0192 1.2795 2.2633
C 0.0560 0.2478 1.5927
C 0.3138 -0.7262 -0.7290
C 2.0590 -0.7833 -2.3098
H -0.2739 1.1499 3.5053
H -2.2454 0.0495 -0.8829
C -1.8102 0.2964 0.0780
H -0.3528 -1.3655 -1.3216

Structure: O=C1OC[C@H](Cl)[C@@H]1c1ccccc1

16
C5H8FNO
H -1.4425 -2.1464 -2.1031
C -1.0610 -0.5321 -0.7764
H -2.6530 -1.9335 -0.8436
C 1.6208 0.9459 1.2285
F 2.8064 1.6188 1.1623
H 1.3229 1.2017 -0.9280
O -1.6985 0.4710 -1.0249
H 0.4759 2.7599 0.7601
H 0.7237 -1.3376 -0.1881
N 0.1942 -0.4854 -0.2316
C -1.5868 -1.9201 -1.0476
C 0.3720 1.7126 0.9946
H -1.0883 -2.6836 -0.4540
C 0.8818 0.7486 -0.0500
H 1.6439 0.1496 1.9574
H -0.5115 1.4306 1.5443

Structure: CC(=O)N[C@H]1C[C@@H]1F